Geometry (computed, gas phase, Å, at the energy minimum)

31
C13H15ClO2
H 0.91 -2.41 2.08
C 1.18 -0.93 -1.67
H -0.47 -0.55 3.15
H 2.10 -2.33 0.77
H 2.12 -0.89 -1.13
C -1.68 1.13 -0.34
C 1.67 -1.79 1.62
C -1.15 3.46 -0.47
C -2.05 2.43 -0.68
H -2.38 0.32 -0.48
H 0.97 0.08 -2.01
C 0.11 3.22 0.06
O 1.16 -0.53 1.24
C 1.43 -2.54 -3.79
H 2.46 -1.59 2.34
H 1.45 1.72 0.80
H 0.22 -2.45 -0.47
H -0.89 -1.38 -1.27
H -1.72 0.44 2.37
H 0.80 4.04 0.21
C 0.47 1.92 0.39
H -2.13 -1.18 2.98
C -0.05 -0.57 0.52
H 1.53 -3.18 -4.63
C -0.41 0.87 0.19
Cl -1.60 5.08 -0.88
O -1.07 -1.20 1.27
C 0.06 -1.42 -0.75
C 1.33 -1.80 -2.84
H -3.03 2.63 -1.09
C -1.35 -0.58 2.51

Structure: C#CCCC(OC)(OC)c1ccc(Cl)cc1